# Molecules in contact (calculated, gas phase, best geometry found, against the relaxed molecules far apart, from a machine-learned potential, ±0.1 kcal/mol)

| pair | binding energy (kcal/mol) | closest contact |
| --- | --- | --- |
| hydrogen fluoride (F) with sulfur dioxide (O=S=O) | 4.4 | H···O 1.89 Å |
| NCCl with ethane (CC) | 2.1 | H···H 2.32 Å |
| C=C[C@@H]1C[C@@H]1C with dimethylamine (CNC) | 3.7 | H···H 2.50 Å |
| ClN1CC1 with pyridine (c1ccncc1) | 4.9 | N···H 2.46 Å |